## Enthalpies of isomers, computed (gas phase, 298.15 K)

### C8H15NO2 (±0.9 kJ/mol)

isomer: enthalpy above the lowest of these (kJ/mol)
- CC(C)(C)/C=N\CCC(=O)O: 29
- CC(C)(C)/C=N/CCC(=O)O: 0

### C17H18S (±1.2 kJ/mol)

- CSc1cccc(/C=C/CCc2ccccc2)c1: 0
- CSc1cccc(/C=C\CCc2ccccc2)c1: 0

### C7H13BO2S (±2 kJ/mol)

- OB(O)[C@@H]1C[C@@H]2CSC[C@@H]2C1: 0
- C[C@H]1C[C@H]2S[C@@H](B(O)O)C[C@@H]12: 54
- OB(O)[C@]12CCSC[C@H]1CC2: 76
- CS[C@H]1C=CCC[C@@H]1B(O)O: 35

### C11H14 (±0.9 kJ/mol)

- C1=C[C@H]2[C@@H](C=C1)[C@@H]2C1CCC1: 0
- C1=C[C@H]2[C@@H](C=C1)[C@H]2C1CCC1: 2